## Bonds broken and formed (calculated, gas phase, 298.15 K, bond dissociation enthalpies in kcal/mol, from a machine-learned potential, ±0.5 kcal/mol)

CC(=O)Nc1cocn1 + OO (hydrogen peroxide) → ONc1cocn1 + CC(=O)O (acetic acid); broken N-C in CC(=O)Nc1cocn1 83.3, O-O in OO (hydrogen peroxide) 50.1; formed N-O in ONc1cocn1 47.2, C-O in CC(=O)O (acetic acid) 109.3; ΔH 133.4 - 156.5 = -23.1 kcal/mol

CC(=O)Nc1nc(C(N)=O)co1 + N (ammonia) → NC(N)=O (urea) + CC(=O)Nc1ncco1; broken C-C in CC(=O)Nc1nc(C(N)=O)co1 110.0, N-H in N (ammonia) 107.2; formed C-N in NC(N)=O (urea) 96.9, C-H in CC(=O)Nc1ncco1 119.3; ΔH 217.2 - 216.2 = 1.0 kcal/mol

CC(=O)Nc1nc(CN)co1 + Cl (hydrogen chloride) → CCl (chloromethane) + NCc1coc(NC=O)n1; broken C-C in CC(=O)Nc1nc(CN)co1 90.3, Cl-H in Cl (hydrogen chloride) 103.0; formed C-Cl in CCl (chloromethane) 83.6, C-H in NCc1coc(NC=O)n1 96.3; ΔH 193.3 - 179.9 = 13.4 kcal/mol

CC(=O)Nc1nc(Cl)co1 + ClCl (chlorine) → Cl (hydrogen chloride) + O=C(CCl)Nc1nc(Cl)co1; broken H-C in CC(=O)Nc1nc(Cl)co1 98.0, Cl-Cl in ClCl (chlorine) 57.8; formed H-Cl in Cl (hydrogen chloride) 103.0, C-Cl in O=C(CCl)Nc1nc(Cl)co1 76.1; ΔH 155.8 - 179.1 = -23.3 kcal/mol